Calculated tautomeric equilibria (isolated molecules, 298.15 K, ±1.9 kJ/mol)

tautomer A	tautomer B	ΔH (A to B) (kJ/mol)	ΔG (A to B) (kJ/mol)	B at equilibrium (%)
C=C(O)NC1CCCC(F)N1	CC(=O)NC1CCCC(F)N1	-99.5	-104.2	>99
CC(O)=NC1CCCC(F)N1	CC(=O)NC1CCCC(F)N1	-55.7	-56.9	>99
CN(C)C1CCCC(=C(N)O)O1	CN(C)C1CCCC(C(N)=O)O1	-106.6	-106.7	>99
CN(C)C1CCCC(C(=N)O)O1	CN(C)C1CCCC(C(N)=O)O1	-52.1	-53.5	>99
COCC(O)C=C(O)OC	COCC(O)CC(=O)OC	-98.3	-102.0	>99
C#CC1CCCC1=C(O)OC	C#CC1CCCC1C(=O)OC	-103.3	-102.9	>99
COOCC=C(O)O	COOCCC(=O)O	-88.9	-91.8	>99
N#CC=C(O)C(=O)CCCl	N#CCC(=O)C(=O)CCCl	2.4	1.5	36
N#CC=C(O)C(O)=CCCl	N#CCC(=O)C(=O)CCCl	-35.8	-38.9	>99
N#CCC(=O)C(O)=CCCl	N#CCC(=O)C(=O)CCCl	-10.8	-11.9	>99
C=CN(C)C=CO	C=CN(C)CC=O	-19.7	-20.8	>99
N=C(O)C1C=CNC=C1	NC(=O)C1C=CNC=C1	-46.8	-48.9	>99
NC(O)=C1C=CNC=C1	NC(=O)C1C=CNC=C1	-65.2	-66.1	>99